# Vibrations, computed (isolated molecules, harmonic)

## CC(=O)Oc1nc(C(C)=O)c[nH]1, C7H8N2O3

Harmonic vibrations (cm^-1): 42, 56, 73, 97, 115, 120, 166, 218, 313, 346, 367, 404, 520, 552, 590, 624, 645, 652, 699, 723, 764, 805, 934, 949, 997, 1022, 1046, 1062, 1073, 1107, 1146, 1257, 1273, 1351, 1372, 1401, 1415, 1468, 1476, 1479, 1486, 1487, 1590, 1593, 1745, 1805, 3054, 3070, 3125, 3146, 3170, 3189, 3296, 3638
Zero-point energy: 395.4 kJ/mol
Entropy at 298.15 K (vibrations below 60 cm^-1 counted as 60): 454.6 J/(mol K)
Rotational constants (GHz): 3.032, 0.451, 0.394

## CC(=O)Oc1nc(CN)c[nH]1, C6H9N3O2

Harmonic vibrations (cm^-1): 43, 62, 72, 95, 137, 178, 237, 298, 335, 352, 421, 446, 582, 589, 622, 666, 695, 741, 758, 775, 891, 930, 936, 996, 1027, 1069, 1073, 1105, 1114, 1159, 1244, 1277, 1308, 1363, 1381, 1399, 1415, 1479, 1486, 1491, 1517, 1584, 1614, 1670, 1802, 3053, 3070, 3099, 3146, 3188, 3281, 3492, 3573, 3654
Zero-point energy: 418.6 kJ/mol
Entropy at 298.15 K (vibrations below 60 cm^-1 counted as 60): 436.2 J/(mol K)
Rotational constants (GHz): 3.325, 0.548, 0.485

## CC(=O)Oc1nc(Cc2ccccc2)c[nH]1, C12H12N2O2

Harmonic vibrations (cm^-1): 22, 26, 48, 51, 68, 94, 151, 202, 231, 255, 334, 346, 363, 411, 434, 486, 580, 582, 613, 629, 633, 663, 698, 708, 712, 756, 767, 791, 839, 860, 931, 937, 948, 987, 998, 1004, 1019, 1026, 1050, 1067, 1072, 1099, 1110, 1171, 1197, 1198, 1226, 1240, 1261, 1279, 1333, 1342, 1361, 1388, 1414, 1480, 1486, 1487, 1490, 1519, 1534, 1581, 1612, 1633, 1655, 1801, 3042, 3069, 3082, 3146, 3171, 3172, 3186, 3188, 3194, 3206, 3285, 3657
Zero-point energy: 584.3 kJ/mol
Entropy at 298.15 K (vibrations below 60 cm^-1 counted as 60): 505.5 J/(mol K)
Rotational constants (GHz): 1.913, 0.204, 0.198